Calculated enthalpies of homolysis of CN(C)c1ccc(N)cc1 (isolated molecules, 298.15 K, machine-learned potential, ±0.5 kcal/mol):

{"bond": "C-H", "radicals_formed": "CN(C)c1c[c]c(N)cc1 + hydrogen atom ([H])", "enthalpy_of_homolysis_kcal_per_mol": 112.7}
{"bond": "C-H", "radicals_formed": "CN(C)c1[c]cc(N)cc1 + hydrogen atom ([H])", "enthalpy_of_homolysis_kcal_per_mol": 111.0}
{"bond": "C-N", "radicals_formed": "CN(C)c1cc[c]cc1 + amino radical ([NH2])", "enthalpy_of_homolysis_kcal_per_mol": 103.0}
{"bond": "C-N", "radicals_formed": "C[N]C + Nc1cc[c]cc1", "enthalpy_of_homolysis_kcal_per_mol": 93.2}
{"bond": "C-H", "radicals_formed": "[CH2]N(C)c1ccc(N)cc1 + hydrogen atom ([H])", "enthalpy_of_homolysis_kcal_per_mol": 89.7}
{"bond": "N-H", "radicals_formed": "CN(C)c1ccc([NH])cc1 + hydrogen atom ([H])", "enthalpy_of_homolysis_kcal_per_mol": 85.6}
{"bond": "C-N", "radicals_formed": "methyl radical ([CH3]) + C[N]c1ccc(N)cc1", "enthalpy_of_homolysis_kcal_per_mol": 65.4}